Calculated positions (Å), relaxed molecules. Atoms in the order of the SMILES, hydrogens last

atom  x (Å)   y (Å)   z (Å)
C1    -0.864  -3.067  0.161
S2    0.784   -2.488  -0.077
O3    1.276   -2.004  1.180
O4    1.522   -3.469  -0.816
C5    0.580   -1.071  -1.154
N6    -0.264  -0.088  -0.524
C7    0.332   0.911   -0.014
C8    -0.436  1.953   0.726
C9    -0.115  3.337   0.230
O10   0.715   3.606   -0.597
O11   -0.878  4.264   0.836
H12   -0.794  -3.873  0.889
H13   -1.464  -2.248  0.546
H14   -1.250  -3.437  -0.784
H15   1.608   -0.744  -1.342
H16   0.130   -1.434  -2.076
H17   1.413   1.046   -0.089
H18   -0.181  1.918   1.789
H19   -1.505  1.770   0.643
H20   -0.611  5.119   0.474

Bonds of each atom but hydrogen, with their lengths:
C1: S2 1.763, H12 1.088, H13 1.086, H14 1.086
S2: C1 1.763, O3 1.434, O4 1.433, C5 1.791
O3: S2 1.434
O4: S2 1.433
C5: S2 1.791, N6 1.441, H15 1.095, H16 1.088
N6: C5 1.441, C7 1.270
C7: N6 1.270, C8 1.491, H17 1.092
C8: C7 1.491, C9 1.505, H18 1.094, H19 1.088
C9: C8 1.505, O10 1.202, O11 1.345
O10: C9 1.202
O11: C9 1.345, H20 0.966

Double bonds: S2=O3, S2=O4, N6=C7, C9=O10

SMILES: CS(=O)(=O)C/N=C/CC(=O)O

atom  x (Å)   y (Å)   z (Å)
N1    -1.678  -1.146  -2.048
C2    -0.353  -0.545  -1.884
C3    -0.157  0.162   -0.578
C4    0.760   -0.164  0.342
B5    0.898   0.581   1.696
O6    1.881   0.167   2.554
O7    0.036   1.611   1.970
H8    -1.879  -1.745  -1.257
H9    -2.390  -0.426  -2.047
H10   0.395   -1.331  -1.988
H11   -0.205  0.151   -2.712
H12   -0.843  0.980   -0.369
H13   1.435   -0.986  0.123
H14   1.934   0.655   3.376
H15   0.166   2.034   2.819

Bonds of each atom but hydrogen, with their lengths:
N1: C2 1.464, H8 1.012, H9 1.013
C2: N1 1.464, C3 1.498, H10 1.090, H11 1.092
C3: C2 1.498, C4 1.339, H12 1.088
C4: C3 1.339, B5 1.552, H13 1.086
B5: C4 1.552, O6 1.369, O7 1.371
O6: B5 1.369, H14 0.957
O7: B5 1.371, H15 0.957

Double bond: C3=C4

SMILES: NC/C=C/B(O)O

atom  x (Å)   y (Å)   z (Å)
N1    -1.190  -1.439  1.724
C2    -1.206  -0.042  1.284
C3    -0.641  0.055   -0.095
C4    0.434   0.780   -0.409
C5    1.004   0.849   -1.784
S6    2.696   0.180   -1.866
H7    -0.234  -1.752  1.830
H8    -1.633  -1.531  2.628
H9    -2.248  0.282   1.274
H10   -0.660  0.640   1.945
H11   -1.140  -0.530  -0.861
H12   0.953   1.340   0.361
H13   1.113   1.881   -2.117
H14   0.369   0.329   -2.498
H15   2.385   -1.039  -1.414

Bonds of each atom but hydrogen, with their lengths:
N1: C2 1.465, H7 1.012, H8 1.011
C2: N1 1.465, C3 1.493, H9 1.091, H10 1.096
C3: C2 1.493, C4 1.334, H11 1.085
C4: C3 1.334, C5 1.490, H12 1.084
C5: C4 1.490, S6 1.821, H13 1.090, H14 1.088
S6: C5 1.821, H15 1.337

Double bond: C3=C4

SMILES: NC/C=C/CS